## Computed dissociation curves (gas phase, molecules kept rigid in the shapes that they have in contact, zero with the same shapes far apart, machine-learned potential, ±0.1 kcal/mol)

### BC[Si](C)(C)C and CCl, B···Cl

distance (Å),energy (kcal/mol)
3.07,-2.3
3.27,-3.1
3.47,-3.3
3.67,-3.2
3.87,-2.9
4.17,-2.4
4.47,-1.9
4.97,-1.2
5.47,-0.8
6.47,-0.3
7.47,-0.2
9.47,-0.1

### C=CCCCN and c1cc[nH]c1, N···H

distance (Å),energy (kcal/mol)
1.59,-3.1
1.79,-7.0
1.99,-7.9
2.19,-7.4
2.39,-6.5
2.69,-5.0
2.99,-3.7
3.49,-2.3
3.99,-1.5
4.99,-0.7
5.99,-0.4
7.99,-0.1

### CC(C)C[SiH2]F and NC=O, Si···O

distance (Å),energy (kcal/mol)
2.79,-3.5
2.99,-6.5
3.19,-7.2
3.39,-6.8
3.59,-6.0
3.89,-4.7
4.19,-3.6
4.69,-2.3
5.19,-1.5
6.19,-0.7
7.19,-0.4
9.19,-0.2

### C=C[C@@H](Br)CO and CC(C)=O, Br···C

distance (Å),energy (kcal/mol)
3.19,-6.3
3.39,-8.8
3.59,-9.4
3.79,-9.0
3.99,-8.0
4.29,-6.4
4.59,-4.8
5.09,-2.9
5.59,-1.8
6.59,-0.8
7.59,-0.4
9.59,-0.1

### CC(=O)[S@@](C)=O and C1CCOC1, S···O

distance (Å),energy (kcal/mol)
3.44,-4.2
3.64,-6.4
3.84,-6.9
4.04,-6.6
4.24,-5.9
4.54,-4.7
4.84,-3.6
5.34,-2.3
5.84,-1.5
6.84,-0.7
7.84,-0.4
9.84,-0.1

### C[C@@H]1CCN1 and Fc1ccccc1, N···C

distance (Å),energy (kcal/mol)
3.02,-1.3
3.22,-2.8
3.42,-3.1
3.62,-2.9
3.82,-2.5
4.12,-1.9
4.42,-1.3
4.92,-0.7
5.42,-0.4
6.42,-0.1
7.42,0.0
9.42,0.0